Reaction enthalpies from bond strengths (calculated, isolated molecules, 298.15 K, bond dissociation enthalpies in kJ/mol, ±2 kJ/mol)

C=CC(SC#N)P(C)C + S (hydrogen sulfide) -> C=CC(S)SC#N + CPC
Broken: C-P in C=CC(SC#N)P(C)C 243, S-H in S (hydrogen sulfide) 380
Formed: C-S in C=CC(S)SC#N 242, P-H in CPC 335
ΔH = 623 - 577 = 46 kJ/mol